Isomers (computed, gas phase, 298.15 K)

C14H17FN4O2 (±0.9 kcal/mol):

isomer: enthalpy above the lowest of these (kcal/mol)
- CCOc1cc2cncc(F)c2c(CN(C)CC(N)=O)n1: 0.0
- C[C@@](CCN)(CC(=O)Nc1cccnc1)c1ncc(F)o1: 3.3

C15H19ClN4O2 (±0.3 kcal/mol):

- CC(=O)N[C@@H]1CCC[C@@]1(Cl)/C(N)=C/c1ccnc(/C=N\O)c1: 0.0
- CC(=O)N[C@@H]1CCC[C@@]1(Cl)/C(N)=C/c1ccnc(/C=N/O)c1: 0.4
- CC(=O)N[C@@H]1CCC[C@@]1(Cl)/C(N)=C\c1ccnc(/C=N/O)c1: 4.1
- CC(=O)N[C@@H]1CCC[C@@]1(Cl)/C(N)=C\c1ccnc(/C=N\O)c1: 6.9